Geometry (calculated, gas phase, Å, at the energy minimum)

32
C12H14N2O3S
H 2.5698 1.4292 -1.8685
C -0.3620 1.5068 1.2030
O 1.4567 4.0105 -1.1736
C 0.2843 -3.9404 -0.0207
C 0.1413 -3.0291 1.0163
H -0.6220 -0.2594 -0.7836
H -0.2246 3.6710 0.8865
O -1.6964 1.4256 1.0222
C 0.3728 2.7639 0.8350
H 0.2911 -3.3552 2.0368
C -0.2231 -2.1868 -1.6059
H -2.3950 3.3745 1.2587
C -0.3611 -0.7295 1.9065
S 0.9437 2.7106 -0.8629
C 2.2758 1.5596 -0.8294
H 1.9260 0.6256 -0.3983
N 0.3224 0.5273 1.6312
H 0.5409 -4.9701 0.1813
H 3.0904 1.9827 -0.2493
N 0.3908 -5.1992 -3.2897
C -0.3676 -1.2870 -0.5606
O -0.1172 2.1486 -1.6541
H -3.4574 2.2039 0.4608
C -2.4342 2.5528 0.5447
C -0.1869 -1.6991 0.7613
H 1.2492 2.8714 1.4680
C 0.1036 -3.5178 -1.3373
C 0.2605 -4.4493 -2.4167
H -1.4265 -0.5856 2.0984
H 0.0911 -1.1584 2.7989
H -2.0741 2.8672 -0.4315
H -0.3623 -1.8645 -2.6276
SMILES: CO/C(CS(C)(=O)=O)=N\Cc1ccc(C#N)cc1

32
C12H18SSi
C 1.4911 -1.5062 2.4236
C -2.0828 1.1241 1.1521
C 0.6916 1.7182 -3.1460
H -2.5414 2.1012 1.1572
C -0.5760 1.0482 1.0413
H 2.4216 -0.9654 2.2442
C -1.0144 -2.7187 1.1286
H 0.6345 3.2979 -4.6910
C 1.5749 -2.5830 -0.4146
H -1.6020 -2.7959 0.2124
H -1.3121 -0.3283 2.6352
H -1.1572 1.4051 3.1530
Si 0.5180 -1.6796 0.8363
H -1.6648 -2.3213 1.9072
H 1.2875 0.9713 -3.6498
C 0.2003 1.5236 -1.8729
H -0.7261 -3.7298 1.4240
H 1.7470 -2.4887 2.8242
C -0.4248 3.7169 -2.8559
C 0.4083 0.3106 -1.1013
H -0.0783 2.0112 1.0415
H 0.9181 -0.4502 -1.6836
S -0.7156 2.9062 -1.3796
H -0.8341 4.6995 -3.0196
C 0.0715 0.0194 0.1765
H 1.0392 -2.7736 -1.3454
H 1.8725 -3.5498 -0.0042
H 0.9353 -0.9655 3.1889
C -1.2636 0.7072 2.3364
H -2.6423 0.3556 0.6392
H 2.4840 -2.0289 -0.6511
C 0.3402 2.9687 -3.7069
SMILES: C[Si](C)(C)/C(=C/c1cccs1)C1CC1

23
C10H9FN2O
C -1.0770 -1.6518 1.3687
H 1.5232 1.7613 -0.9995
C 0.5115 3.7771 0.1256
H 0.3195 3.8244 1.1949
H 0.1538 4.6859 -0.3526
C -0.2358 2.5956 -0.4525
C -0.2527 -2.7699 1.2132
N -0.3643 -4.7079 2.9319
C 0.6829 -1.8057 -0.7799
H -1.0612 0.7227 -1.9499
H -1.6521 0.2492 0.5554
C 0.6279 -2.8489 0.1357
O -1.4512 2.5530 -0.3636
C -0.1321 -0.6868 -0.6330
F 1.8791 3.6750 -0.0746
H 0.5289 0.1668 -2.4837
C -1.0160 -0.6190 0.4473
H 1.3658 -1.8669 -1.6171
N 0.5249 1.6543 -1.0430
C -0.0607 0.4551 -1.6153
C -0.3149 -3.8421 2.1645
H 1.2593 -3.7178 0.0225
H -1.7588 -1.6035 2.2051
SMILES: N#Cc1ccc(CNC(=O)CF)cc1

41
C15H22BNO2
H 1.3933 3.2142 0.4962
C -0.2823 0.2036 2.9950
H 0.7466 3.8149 -1.0071
H 1.5375 -0.7881 2.2988
H 2.7871 -1.3239 -2.5377
H 0.9445 1.7159 2.1154
C -1.0215 2.4086 1.6596
N -1.1209 -2.6300 -0.0320
H 1.8517 1.8758 -1.6323
C 0.9803 1.7009 -1.0002
H -2.0445 2.0262 1.6834
B 1.8706 -0.7483 -0.9434
H -1.0436 -4.6708 -0.2359
H -0.9488 3.1303 2.4767
H 2.1453 0.7629 0.5067
O 2.4086 -0.5180 -2.1777
H 1.5240 -2.1499 0.3796
H -1.4706 2.7467 -0.4372
C -1.1684 -0.2166 0.2035
C 0.6430 3.0123 -0.2736
H -0.8113 -4.6534 -2.7050
C 1.2864 0.4766 -0.1234
C -0.8902 -3.7247 -2.1594
C 0.1666 0.1664 0.8712
H 0.1268 0.3755 3.9881
H -1.5227 0.6165 -0.4025
H 0.0913 -1.8020 2.0112
C 0.4698 -0.7827 2.0712
H 0.1639 1.4723 -1.6923
H -1.3364 -0.0565 3.0877
H -0.7827 -2.4396 -3.8824
C -1.0938 -1.4438 -0.6587
C -1.0182 -3.7328 -0.7763
C -0.7710 3.1218 0.3136
H -1.0123 4.1793 0.4333
O 1.9825 -2.0199 -0.4523
C -0.9801 -1.3430 -2.0457
C -0.8749 -2.4982 -2.8069
C -0.0431 1.2870 1.9267
H -1.9132 -0.3962 0.9799
H -0.9693 -0.3696 -2.5158
SMILES: OB(O)[C@H]1CCCC[C@H]2CC[C@@]21Cc1ccccn1

30
C13H15NO
H -1.4900 -6.4830 0.6146
H 0.5972 5.4939 1.2883
H -1.2613 4.2167 0.2137
C 0.5955 -3.8322 0.8894
H -0.7226 4.9782 -1.2965
C -0.4008 4.4028 -0.4308
H 1.4985 5.4707 -0.2377
H 1.3843 -1.3493 0.4573
H 0.9927 3.1846 -1.5777
C -1.8440 -4.5425 -0.2384
H -1.9133 -2.5156 -0.9661
H 2.3111 3.2153 0.5134
H 1.5456 -3.5481 1.3235
C 0.1091 -5.1241 1.0541
H -2.7926 -4.8225 -0.6736
H 0.8224 3.0099 1.4602
H -1.0811 1.7468 -1.5184
C 0.5231 0.5874 -0.8057
C -1.3602 -3.2550 -0.4050
C 0.8027 4.9167 0.3901
C -1.1099 -5.4790 0.4897
N -0.1761 -0.6413 -0.6878
C 1.2505 3.4478 0.5563
C -0.1324 -2.8938 0.1582
C 0.3871 3.0969 -0.6753
O 1.7102 0.6454 -1.0299
C 0.4187 -1.5495 -0.0151
H -0.9724 1.6792 0.2193
C -0.3710 1.7930 -0.6877
H 0.6788 -5.8492 1.6172
SMILES: O=C(CC1CCC1)/N=C/c1ccccc1

32
C13H16ClNO
H -0.5465 0.2014 -4.3392
H 0.5703 2.2877 -2.4129
C 0.3737 -1.5634 3.0604
H 0.4296 1.2515 1.2087
Cl -1.5252 -1.8662 6.5545
C 1.5200 0.1344 -3.6597
C 0.4039 0.1608 1.2291
H -0.7569 -1.2441 -2.3413
C -0.9655 0.4067 3.3256
C -0.6947 -0.1580 -2.2620
N -1.5179 -0.9995 0.1073
C -0.4660 -0.2926 0.0775
H 1.7756 -0.6742 -4.3410
H -1.7340 -1.2545 1.0660
C 0.0222 0.4450 -3.4394
C -1.4239 -0.0580 4.5526
C -0.9699 -1.2826 5.0224
H -1.3172 1.3609 2.9556
H 1.0727 -2.1541 2.4829
H -2.1208 0.5201 5.1408
H 2.0203 -0.0223 -2.7055
C -0.0610 -0.3343 2.5665
O 0.0379 0.1779 -1.0762
C 0.3810 1.9484 -3.4298
H 0.2675 -2.9947 4.6675
H -1.7116 0.2255 -2.1664
C -0.0737 -2.0444 4.2852
H 2.6005 2.1155 -3.8486
H 1.5920 1.6577 -5.2324
H -0.3026 2.6371 -3.9216
C 1.6991 1.5881 -4.1510
H 1.4211 -0.1758 1.0244
SMILES: N=C(Cc1ccc(Cl)cc1)OCC1CCC1